## Calculated proton affinities of COC(=O)N1CC(C=O)CC1=O (gas phase, 298.15 K, from a machine-learned potential, ±0.5 kcal/mol)

ion formed: atom; proton affinity (kcal/mol)
- COC(=O)N1CC(C=O)CC1=[OH+]: O; 215.3
- COC(=[OH+])N1CC(C=O)CC1=O: O; 213.9
- COC(=O)N1CC(C=[OH+])CC1=O: O; 181.9